Calculated bond lengths and angles of NCC(=O)c1ccco1 (gas phase, atoms numbered as in the SMILES, hydrogens last):

{"bond": "N1-C2", "length_angstrom": 1.446}
{"bond": "C2-C3", "length_angstrom": 1.521}
{"bond": "C3=O4", "length_angstrom": 1.215}
{"bond": "C3-C5", "length_angstrom": 1.466}
{"bond": "C5:C6", "length_angstrom": 1.362}
{"bond": "C6:C7", "length_angstrom": 1.424}
{"bond": "C7:C8", "length_angstrom": 1.359}
{"bond": "C8:O9", "length_angstrom": 1.353}
{"bond": "O9:C5", "length_angstrom": 1.367}
{"bond": "N1-H10", "length_angstrom": 1.012}
{"bond": "N1-H11", "length_angstrom": 1.012}
{"bond": "C2-H12", "length_angstrom": 1.092}
{"bond": "C2-H13", "length_angstrom": 1.092}
{"bond": "C6-H14", "length_angstrom": 1.075}
{"bond": "C7-H15", "length_angstrom": 1.075}
{"bond": "C8-H16", "length_angstrom": 1.074}

{"angle": "N1-C2-C3", "value_degrees": 114.9}
{"angle": "C2-C3-O4", "value_degrees": 122.2}
{"angle": "C2-C3-C5", "value_degrees": 117.5}
{"angle": "O4-C3-C5", "value_degrees": 120.3}
{"angle": "C3-C5-C6", "value_degrees": 131.7}
{"angle": "C3-C5-O9", "value_degrees": 118.1}
{"angle": "C6-C5-O9", "value_degrees": 110.2}
{"angle": "C5-C6-C7", "value_degrees": 106.2}
{"angle": "C6-C7-C8", "value_degrees": 106.0}
{"angle": "C7-C8-O9", "value_degrees": 110.9}
{"angle": "C8-O9-C5", "value_degrees": 106.6}